**Electron affinities of radicals, computed (gas phase, 298.15 K, from a machine-learned potential, ±2 kJ/mol)**

radical: anion, electron affinity (kJ/mol)
- CN(C)c1cnc(C[O])nc1: CN(C)c1cnc(C[O-])nc1, 180.5